Bond dissociation enthalpy by substituent (calculated, gas phase, 298.15 K, machine-learned potential, ±2 kJ/mol)

substituent: molecule; product; bond dissociation enthalpy (kJ/mol)
H: CC(=O)OC[SiH3]; CC(=O)O[CH][SiH3] + [H]; 385.3
4-methylphenyl: Cc1ccc(CC(=O)OC[SiH3])cc1; Cc1ccc(CC(=O)O[CH][SiH3])cc1 + [H]; 386.3
vinyl: C=CCC(=O)OC[SiH3]; C=CCC(=O)O[CH][SiH3] + [H]; 391.0
methylthio: CSCC(=O)OC[SiH3]; CSCC(=O)O[CH][SiH3] + [H]; 391.7
fluoromethyl: O=C(CCF)OC[SiH3]; O=C(CCF)O[CH][SiH3] + [H]; 392.0
carbamoyl: NC(=O)CC(=O)OC[SiH3]; NC(=O)CC(=O)O[CH][SiH3] + [H]; 393.8

vinyl: C=CCOC(=O)C(O)C#N; C=C[CH]OC(=O)C(O)C#N + [H]; 354.5
phenyl: N#CC(O)C(=O)OCc1ccccc1; N#CC(O)C(=O)O[CH]c1ccccc1 + [H]; 378.7
cyclopropyl: N#CC(O)C(=O)OCC1CC1; N#CC(O)C(=O)O[CH]C1CC1 + [H]; 406.9
hydroxy: N#CC(O)C(=O)OCO; N#CC(O)C(=O)O[CH]O + [H]; 415.5
chloro: N#CC(O)C(=O)OCCl; N#CC(O)C(=O)O[CH]Cl + [H]; 416.4
tert-butyl: CC(C)(C)COC(=O)C(O)C#N; CC(C)(C)[CH]OC(=O)C(O)C#N + [H]; 417.6
H: COC(=O)C(O)C#N; [CH2]OC(=O)C(O)C#N + [H]; 421.9
acetoxy: CC(=O)OCOC(=O)C(O)C#N; CC(=O)O[CH]OC(=O)C(O)C#N + [H]; 424.5

phenyl: O=P(O)(O)Oc1ccc(-c2ccccc2)cc1; O=P(O)(O)Oc1[c]cc(-c2ccccc2)cc1 + [H]; 480.7
methoxycarbonyl: COC(=O)c1ccc(OP(=O)(O)O)cc1; COC(=O)c1c[c]c(OP(=O)(O)O)cc1 + [H]; 481.0
formyl: O=Cc1ccc(OP(=O)(O)O)cc1; O=Cc1c[c]c(OP(=O)(O)O)cc1 + [H]; 481.5
carboxy: O=C(O)c1ccc(OP(=O)(O)O)cc1; O=C(O)c1c[c]c(OP(=O)(O)O)cc1 + [H]; 481.6
H: phenyl phosphate (O=P(O)(O)Oc1ccccc1); O=P(O)(O)Oc1[c]cccc1 + [H]; 481.6
chloro: O=P(O)(O)Oc1ccc(Cl)cc1; O=P(O)(O)Oc1[c]cc(Cl)cc1 + [H]; 482.6
trifluoromethyl: O=P(O)(O)Oc1ccc(C(F)(F)F)cc1; O=P(O)(O)Oc1[c]cc(C(F)(F)F)cc1 + [H]; 482.9